## Bond lengths and angles of N[C@H](C=O)O[C@H](O[C@H]1CN1)[C@]12CCN[C@H]1[C@H](OC(F)(F)F)CN2, calculated (isolated molecules, atoms numbered as in the SMILES, hydrogens last)

bond	length (Å)
N1-C2	1.422
C2-C3	1.519
C3=O4	1.205
C2-O5	1.430
O5-C6	1.391
C6-O7	1.420
O7-C8	1.382
C8-C9	1.464
C9-N10	1.483
C6-C11	1.525
C11-C12	1.536
C12-C13	1.521
C13-N14	1.461
N14-C15	1.460
C15-C16	1.533
C16-O17	1.450
O17-C18	1.331
C18-F19	1.342
C18-F20	1.323
C18-F21	1.341
C16-C22	1.523
C22-N23	1.463
N10-C8	1.460
C15-C11	1.563
N23-C11	1.475
N1-H24	1.008
N1-H25	1.011
C2-H26	1.094
C3-H27	1.100
C6-H28	1.095
C8-H29	1.084
C9-H30	1.079
C9-H31	1.080
N10-H32	1.013
C12-H33	1.089
C12-H34	1.087
C13-H35	1.089
C13-H36	1.096
N14-H37	1.010
C15-H38	1.088
C16-H39	1.090
C22-H40	1.087
C22-H41	1.091
N23-H42	1.013

angle	value (degrees)
N1-C2-C3	112.5
N1-C2-O5	113.4
C3-C2-O5	102.5
C2-C3-O4	122.9
C2-O5-C6	114.7
O5-C6-O7	109.3
O5-C6-C11	107.0
O7-C6-C11	110.2
C6-O7-C8	115.0
O7-C8-C9	117.6
O7-C8-N10	116.6
C9-C8-N10	60.9
C8-C9-N10	59.4
C9-N10-C8	59.7